Geometry and vibrations, computed (gas phase, Å, at the energy minimum)

**C=C/C=C(/Br)C=O, C5H5BrO**

Frequencies (harmonic, cm-1): 79, 122, 159, 196, 231, 334, 368, 386, 488, 661, 881, 924, 932, 952, 1014, 1018, 1042, 1214, 1313, 1331, 1426, 1453, 1605, 1657, 1746, 2979, 3149, 3162, 3228, 3251
Zero-point energy: 223 kJ/mol
Entropy at 298.15 K (vibrations below 60 cm^-1 counted as 60): 374.4 J/(mol K)
Rotational constants (GHz): 2.861, 0.966, 0.722

12
C5H5BrO
C -0.076 1.354 -0.299
H -0.138 -0.943 1.234
H 0.248 -3.189 0.319
H 0.493 -2.466 -1.364
C 0.117 0.075 -0.676
C 0.072 -1.089 0.186
H -0.489 2.949 1.131
H 0.326 -0.113 -1.723
C -0.373 1.857 1.064
O -0.485 1.151 2.039
Br 0.021 2.731 -1.596
C 0.283 -2.316 -0.314

**C=C/C=C(\Br)C=O, C5H5BrO**

Frequencies (harmonic, cm-1): 95, 136, 140, 181, 282, 342, 424, 439, 568, 674, 700, 900, 952, 973, 998, 1025, 1117, 1226, 1302, 1321, 1404, 1456, 1622, 1674, 1755, 2937, 3142, 3152, 3194, 3250
Zero-point energy: 224 kJ/mol
Entropy at 298.15 K (vibrations below 60 cm^-1 counted as 60): 369.3 J/(mol K)
Rotational constants (GHz): 2.497, 1.193, 0.807

12
C5H5BrO
O 3.482 -0.609 0.403
C -0.031 -0.185 -0.025
C 1.245 0.186 0.189
H -3.280 0.845 -0.346
H -2.588 -0.865 -0.464
H -1.038 1.733 0.076
H 1.937 -1.855 0.041
H -0.198 -1.248 -0.174
C -1.192 0.674 -0.078
C 2.312 -0.831 0.215
C -2.421 0.192 -0.309
Br 1.772 1.963 0.471

**CC(=O)N[C@@H]1CC[C@@H](C(=O)O)[C@@H]([Si](C)(C)C)CC1, C13H25NO3Si**

Frequencies (harmonic, cm-1): 35, 44, 49, 51, 71, 83, 84, 116, 132, 149, 165, 178, 188, 195, 208, 215, 218, 234, 236, 253, 265, 306, 324, 370, 391, 392, 418, 452, 470, 525, 552, 587, 605, 631, 652, 664, 669, 686, 698, 703, 757, 764, 771, 800, 838, 863, 867, 873, 893, 915, 949, 966, 970, 1011, 1034, 1050, 1059, 1070, 1095, 1118, 1137, 1146, 1168, 1182, 1227, 1234, 1267, 1279, 1287, 1287, 1294, 1295, 1307, 1321, 1341, 1349, 1358, 1377, 1390, 1404, 1404, 1418, 1430, 1458, 1463, 1465, 1472, 1475, 1480, 1485, 1488, 1494, 1494, 1500, 1509, 1545, 1740, 1804, 2996, 3000, 3009, 3020, 3023, 3026, 3027, 3030, 3050, 3056, 3059, 3074, 3080, 3092, 3102, 3103, 3106, 3106, 3116, 3116, 3124, 3142, 3146, 3647, 3769
Zero-point energy: 973 kJ/mol
Entropy at 298.15 K (vibrations below 60 cm^-1 counted as 60): 642.1 J/(mol K)
Rotational constants (GHz): 0.664, 0.199, 0.172

43
C13H25NO3Si
H 3.372 -0.896 2.218
H 1.856 -3.945 2.695
Si 1.453 -2.069 1.162
C 0.380 -0.494 1.181
H 1.470 -2.420 -1.308
C -1.682 -1.826 1.663
O 0.721 3.472 -2.834
C -0.437 3.714 -2.536
C -1.491 -0.751 -0.598
O -1.760 -1.549 2.983
H -0.456 2.080 0.742
H -0.012 1.200 -2.135
C 1.242 -3.027 -0.429
H 0.453 -0.117 2.208
H -2.346 -1.416 -0.712
N -1.203 2.839 -1.835
H 0.841 2.614 -0.317
C 1.027 0.556 0.255
H -1.641 0.222 1.302
C -1.135 -0.656 0.888
H -0.676 -1.209 -1.160
C -1.111 5.005 -2.933
H -2.066 -2.358 3.412
H -2.135 3.109 -1.576
H 3.886 -2.382 1.422
H 1.945 0.895 0.736
H 1.923 -3.880 -0.436
H -2.607 1.074 -0.556
H 0.123 -3.714 2.489
H -1.076 5.094 -4.016
H -0.545 5.834 -2.513
H 1.347 0.092 -0.685
H 0.225 -3.408 -0.526
C -0.679 1.571 -1.352
C 0.176 1.778 -0.099
C 3.232 -1.513 1.328
H 3.567 -0.937 0.465
H -2.145 5.070 -2.600
C 1.071 -3.191 2.611
H -2.303 0.468 -2.176
O -1.999 -2.898 1.214
C -1.847 0.608 -1.194
H 1.043 -2.635 3.549